## Calculated effects of one substituent (isolated molecules, 298.15 K, from a machine-learned potential, ±0.6 kcal/mol)

### Addition of methanol to the carbonyl group with CO

substituent: molecule; product; reaction enthalpy (kcal/mol)
phenoxy: CC(=O)OCC(CC=O)Oc1ccccc1; COC(O)CC(COC(C)=O)Oc1ccccc1; -14.6
trifluoromethoxy: CC(=O)OCC(CC=O)OC(F)(F)F; COC(O)CC(COC(C)=O)OC(F)(F)F; -13.2
methoxy: COC(CC=O)COC(C)=O; COC(O)CC(COC(C)=O)OC; -12.5
2-thienyl: CC(=O)OCC(CC=O)c1cccs1; COC(O)CC(COC(C)=O)c1cccs1; -11.5
dihydroxyboryl: CC(=O)OCC(CC=O)B(O)O; COC(O)CC(COC(C)=O)B(O)O; -11.3
H: CC(=O)OCCCC=O; COC(O)CCCOC(C)=O; -11.1
acetamido: CC(=O)NC(CC=O)COC(C)=O; COC(O)CC(COC(C)=O)NC(C)=O; -9.1

### Bond dissociation enthalpy

substituent: molecule; product; bond dissociation enthalpy (kcal/mol)
methylthio: COP(=O)(OC)Oc1cccc(CSC)c1; COP(=O)(OC)Oc1[c]ccc(CSC)c1 + [H]; 115.1
nitro: COP(=O)(OC)Oc1cccc(C[N+](=O)[O-])c1; COP(=O)(OC)Oc1[c]ccc(C[N+](=O)[O-])c1 + [H]; 115.2
chloro: COP(=O)(OC)Oc1cccc(CCl)c1; COP(=O)(OC)Oc1[c]ccc(CCl)c1 + [H]; 115.2
H: COP(=O)(OC)Oc1cccc(C)c1; COP(=O)(OC)Oc1[c]ccc(C)c1 + [H]; 115.3
ethynyl: C#CCc1cccc(OP(=O)(OC)OC)c1; C#CCc1cc[c]c(OP(=O)(OC)OC)c1 + [H]; 115.3
fluoro: COP(=O)(OC)Oc1cccc(CF)c1; COP(=O)(OC)Oc1[c]ccc(CF)c1 + [H]; 115.3
mercapto: COP(=O)(OC)Oc1cccc(CS)c1; COP(=O)(OC)Oc1[c]ccc(CS)c1 + [H]; 115.3

acetoxy: CC(=O)OCOC(=O)C(O)S(C)(=O)=O; CC(=O)OCO[C]=O + CS(=O)(=O)[CH]O; 83.6
amino: CS(=O)(=O)C(O)C(=O)OCN; CS(=O)(=O)[CH]O + NCO[C]=O; 84.0
bromo: CS(=O)(=O)C(O)C(=O)OCBr; CS(=O)(=O)[CH]O + O=[C]OCBr; 84.3
H: COC(=O)C(O)S(C)(=O)=O; CO[C]=O + CS(=O)(=O)[CH]O; 84.5
trifluoromethyl: CS(=O)(=O)C(O)C(=O)OCC(F)(F)F; CS(=O)(=O)[CH]O + O=[C]OCC(F)(F)F; 84.5
mercapto: CS(=O)(=O)C(O)C(=O)OCS; CS(=O)(=O)[CH]O + O=[C]OCS; 84.6
hydroxy: CS(=O)(=O)C(O)C(=O)OCO; CS(=O)(=O)[CH]O + O=[C]OCO; 84.6
phenyl: CS(=O)(=O)C(O)C(=O)OCc1ccccc1; CS(=O)(=O)[CH]O + O=[C]OCc1ccccc1; 84.7
methyl: CCOC(=O)C(O)S(C)(=O)=O; CCO[C]=O + CS(=O)(=O)[CH]O; 84.7
vinyl: C=CCOC(=O)C(O)S(C)(=O)=O; C=CCO[C]=O + CS(=O)(=O)[CH]O; 84.9
dimethylamino: CN(C)COC(=O)C(O)S(C)(=O)=O; CN(C)CO[C]=O + CS(=O)(=O)[CH]O; 85.0
methylthio: CSCOC(=O)C(O)S(C)(=O)=O; CSCO[C]=O + CS(=O)(=O)[CH]O; 85.0
cyano: CS(=O)(=O)C(O)C(=O)OCC#N; CS(=O)(=O)[CH]O + N#CCO[C]=O; 85.0
isopropyl: CC(C)COC(=O)C(O)S(C)(=O)=O; CC(C)CO[C]=O + CS(=O)(=O)[CH]O; 85.2
acetamido: CC(=O)NCOC(=O)C(O)S(C)(=O)=O; CC(=O)NCO[C]=O + CS(=O)(=O)[CH]O; 85.2
ethyl: CCCOC(=O)C(O)S(C)(=O)=O; CCCO[C]=O + CS(=O)(=O)[CH]O; 85.3
carboxy: CS(=O)(=O)C(O)C(=O)OCC(=O)O; CS(=O)(=O)[CH]O + O=[C]OCC(=O)O; 85.6
formyl: CS(=O)(=O)C(O)C(=O)OCC=O; CS(=O)(=O)[CH]O + O=[C]OCC=O; 85.7
aminomethyl: CS(=O)(=O)C(O)C(=O)OCCN; CS(=O)(=O)[CH]O + NCCO[C]=O; 86.3
carbamoyl: CS(=O)(=O)C(O)C(=O)OCC(N)=O; CS(=O)(=O)[CH]O + NC(=O)CO[C]=O; 87.9